Calculated isomers of C15H21N3O2 (gas phase, 298.15 K, from a machine-learned potential, ±1.3 kJ/mol)

isomer: ΔH relative to the lowest isomer listed (kJ/mol)
- c1coc(CCC[C@H]2CCC[C@@H]2NCc2ncco2)n1: 0.0
- c1coc(CCC[C@H]2CCC[C@H]2NCc2ncco2)n1: 5.0